Calculated reaction enthalpies from bond strengths (gas phase, 298.15 K, bond dissociation enthalpies in kJ/mol, from a machine-learned potential, ±2 kJ/mol):

C=CC(C)(C)CSC + BrBr (bromine) → C=CBr + CSCC(C)(C)Br
Broken: C-C in C=CC(C)(C)CSC 400, Br-Br in BrBr (bromine) 192
Formed: C-Br in C=CBr 334, C-Br in CSCC(C)(C)Br 289
ΔH = 592 - 623 = -31 kJ/mol